Computed conformers (isolated molecules, atoms numbered as in the SMILES, hydrogens last, ±0.1 kcal/mol):

C1CC[C@H]2CC[C@H]3CCC[C@H]3CC[C@@H]2C1

conformer: shape | energy above the lowest (kcal/mol)
- 1: C5 on C4 equatorial; C13 on C14 equatorial | 0.00
- 2: C5 on C4 equatorial; C13 on C14 equatorial | 3.68
- 3: differs in other angles | 5.49
- 4: differs in other angles | 6.28
- 5: differs in other angles | 7.00

C1CC[C@H]2CC[C@H]3CCC[C@@H]3CC[C@@H]2C1

- 1: C5 on C4 equatorial; C13 on C14 equatorial | 0.00
- 2: C5 on C4 equatorial; C13 on C14 equatorial | 0.59
- 3: C5 on C4 equatorial; C13 on C14 equatorial | 2.42
- 4: differs in other angles | 6.15
- 5: differs in other angles | 6.64

C1CC[C@@H]2CC[C@H]3CCC[C@H]3CC[C@@H]2C1

- 1: C5 on C4 axial; C13 on C14 equatorial | 0.00
- 2: C5 on C4 axial; C13 on C14 equatorial | 0.17
- 3: C5 on C4 equatorial; C13 on C14 axial | 3.12
- 4: differs in other angles | 4.41
- 5: differs in other angles | 4.54